Reaction enthalpies from bond strengths (calculated, gas phase, 298.15 K, bond dissociation enthalpies in kJ/mol, machine-learned potential, ±2 kJ/mol)

CC(=O)Nc1cncc(O)c1 + F → Oc1cncc(F)c1 + CC(N)=O; broken C-N in CC(=O)Nc1cncc(O)c1 461, F-H in F 570; formed C-F in Oc1cncc(F)c1 524, N-H in CC(N)=O 467; ΔH 1031 - 991 = 40 kJ/mol

CS(=O)(=O)CC=NCN + OO → NCN=CCO + CS(=O)(=O)O; broken C-S in CS(=O)(=O)CC=NCN 254, O-O in OO 210; formed C-O in NCN=CCO 356, S-O in CS(=O)(=O)O 378; ΔH 464 - 734 = -270 kJ/mol

C=CC=C(C(=O)CC#N)c1ccc(OC)cc1 + Cl → C=CC=C(C(=O)CC#N)c1ccc(OC)cc1Cl + [H][H]; broken C-H in C=CC=C(C(=O)CC#N)c1ccc(OC)cc1 470, Cl-H in Cl 431; formed C-Cl in C=CC=C(C(=O)CC#N)c1ccc(OC)cc1Cl 408, H-H in [H][H] 435; ΔH 901 - 843 = 58 kJ/mol

CSc1cccnc1N + ClCl → Nc1ncccc1SCCl + Cl; broken C-H in CSc1cccnc1N 398, Cl-Cl in ClCl 242; formed C-Cl in Nc1ncccc1SCCl 323, H-Cl in Cl 431; ΔH 640 - 754 = -114 kJ/mol

CS(=O)(=O)C1CC(c2ccccc2)C(=O)O1 + ClCl → Cl + CS(=O)(=O)C1CC(Cl)(c2ccccc2)C(=O)O1; broken H-C in CS(=O)(=O)C1CC(c2ccccc2)C(=O)O1 343, Cl-Cl in ClCl 242; formed H-Cl in Cl 431, C-Cl in CS(=O)(=O)C1CC(Cl)(c2ccccc2)C(=O)O1 257; ΔH 585 - 688 = -103 kJ/mol